# Geometry (computed, gas phase, Å, at the energy minimum)

## O=C1CC[C@@H](Br)C[C@H]1Cc1ccccc1, C13H15BrO

30
C13H15BrO
C 0.964 0.497 1.054
H -1.368 0.876 2.414
H 2.645 -3.305 -1.030
C 0.835 -0.492 -0.103
H -0.683 -1.730 0.812
H -1.324 -0.451 -0.212
C -0.012 1.635 0.939
H -2.992 2.716 2.161
C -1.856 3.727 0.648
H 1.986 0.875 1.071
C -2.094 2.706 1.560
H -0.560 -1.662 -2.234
C -0.610 -2.182 -1.278
C -0.693 3.707 -0.117
Br -2.367 -3.036 -1.288
H 2.017 -2.072 -2.133
H 1.127 2.665 -0.561
H -2.566 4.533 0.537
H 0.816 -0.037 1.993
H -0.496 4.502 -0.823
C 1.851 -2.576 -1.176
C -1.178 1.668 1.701
C 0.470 -3.242 -1.187
O 2.802 -1.558 0.766
C 1.935 -1.539 -0.079
C 0.219 2.670 0.030
H 0.327 -3.812 -0.266
H 0.946 0.050 -1.051
H 0.392 -3.940 -2.018
C -0.532 -1.194 -0.130

Rotational constants (GHz): 0.583, 0.265, 0.197

## O=C1CC[C@@H](Br)C[C@@H]1S, C6H9BrOS

18
C6H9BrOS
H 1.225 -1.733 -2.518
H -1.163 -0.951 1.504
H 1.500 0.532 1.364
H -1.316 1.089 -1.658
O 1.542 -1.966 -0.409
H 1.106 1.002 -1.115
H -0.673 0.394 2.527
Br -0.367 2.694 0.671
C 1.066 -0.882 -0.161
C -0.569 -0.032 1.531
C -0.936 0.382 -0.923
S 0.762 -0.537 -2.908
H 1.265 -1.129 1.939
C 0.539 0.075 -1.222
C 0.897 -0.372 1.251
H -1.513 -0.541 -1.032
H -2.210 1.073 0.671
C -1.153 0.903 0.488

Rotational constants (GHz): 1.635, 0.594, 0.492

## O=C1CC[C@@H](Br)C[C@H]1S, C6H9BrOS

18
C6H9BrOS
H -1.001 -1.446 -0.615
H 1.707 -1.083 -2.619
O 1.007 0.884 -2.164
H 0.014 2.526 -0.553
H 1.758 -0.635 0.403
Br -2.465 -1.033 1.980
C -1.088 1.034 0.593
H -0.099 -2.279 0.643
S 1.757 -1.943 -1.592
C 1.042 -0.776 -0.411
H -1.470 1.724 1.343
C -0.274 -1.306 0.187
H -1.854 0.927 -0.177
H -0.140 -0.236 2.056
H 0.935 1.774 0.757
C 0.199 1.590 -0.030
C -0.819 -0.325 1.209
C 0.791 0.603 -1.009

Rotational constants (GHz): 1.844, 0.474, 0.393

## O=C1CC[C@@H](Br)C[C@H]1[N+](=O)[O-], C6H8BrNO3

19
C6H8BrNO3
C 0.972 -0.434 -0.490
H -0.555 2.655 -0.236
H 1.809 -0.291 0.193
C -0.729 -0.432 1.315
O 2.739 -0.991 -1.871
H 0.013 -0.291 2.100
C -0.152 -1.236 0.162
C -0.170 1.726 0.177
H -1.687 1.457 1.697
H 0.605 1.968 0.909
C 0.471 0.939 -0.939
O 0.783 -1.794 -2.366
H -2.092 0.732 0.148
N 1.545 -1.143 -1.673
Br -2.144 -1.466 2.163
O 0.564 1.321 -2.076
H 0.231 -2.193 0.512
H -0.926 -1.435 -0.577
C -1.277 0.906 0.853

Rotational constants (GHz): 1.558, 0.411, 0.349